Computed bonds broken and formed (gas phase, 298.15 K, bond dissociation enthalpies in kcal/mol, ±0.5 kcal/mol)

NC(CBr)CCO + O (water) → NC(CO)CCO + Br (hydrogen bromide); broken C-Br in NC(CBr)CCO 71.5, O-H in O (water) 118.6; formed C-O in NC(CO)CCO 95.4, Br-H in Br (hydrogen bromide) 87.2; ΔH 190.1 - 182.6 = 7.5 kcal/mol